Vibrations, calculated (isolated molecules, harmonic)

C#CN1CO[C@H]2[C@@H](C[C@@H]2S(=O)(=O)COCS(N)(=O)=O)C1, C10H16N2O6S2:

Harmonic vibrations (cm^-1): 18, 24, 44, 53, 79, 105, 108, 123, 148, 168, 215, 222, 227, 240, 280, 301, 311, 324, 359, 364, 396, 398, 416, 438, 441, 477, 493, 499, 510, 526, 540, 555, 577, 592, 616, 622, 674, 766, 771, 799, 837, 858, 906, 921, 949, 957, 966, 1004, 1017, 1036, 1061, 1065, 1106, 1112, 1121, 1132, 1158, 1164, 1171, 1194, 1195, 1200, 1234, 1246, 1254, 1264, 1274, 1276, 1292, 1322, 1337, 1346, 1358, 1365, 1380, 1416, 1418, 1435, 1457, 1468, 1473, 1501, 1511, 1517, 1598, 2190, 2965, 2980, 2997, 3047, 3051, 3069, 3084, 3117, 3125, 3126, 3150, 3158, 3159, 3462, 3472, 3646
Zero-point energy: 7.593 eV
Entropy at 298.15 K (vibrations below 60 cm^-1 counted as 60): 602.1 J/(mol K)
Rotational constants (GHz): 0.945, 0.114, 0.112

C#CN1CO[C@H]2CCS[C@]23C[C@H](N)CC[C@]3(C)C1, C14H22N2OS:

Harmonic vibrations (cm^-1): 34, 52, 110, 126, 156, 162, 191, 229, 232, 245, 257, 257, 272, 293, 323, 340, 358, 364, 383, 399, 411, 425, 464, 474, 506, 516, 529, 552, 587, 594, 630, 670, 676, 721, 787, 816, 838, 873, 879, 889, 914, 940, 957, 968, 972, 1006, 1016, 1037, 1042, 1055, 1070, 1088, 1095, 1103, 1134, 1147, 1160, 1178, 1187, 1196, 1209, 1214, 1239, 1250, 1271, 1283, 1292, 1302, 1318, 1332, 1340, 1353, 1360, 1366, 1381, 1395, 1414, 1416, 1424, 1438, 1447, 1478, 1483, 1488, 1493, 1499, 1503, 1509, 1510, 1515, 1655, 2186, 2943, 2990, 2995, 3006, 3018, 3024, 3031, 3042, 3052, 3056, 3058, 3066, 3079, 3093, 3110, 3118, 3125, 3126, 3163, 3472, 3488, 3573
Zero-point energy: 9.477 eV
Entropy at 298.15 K (vibrations below 60 cm^-1 counted as 60): 536.1 J/(mol K)
Rotational constants (GHz): 0.532, 0.354, 0.271

C#CN1CO[C@H]2CCS[C@]23C[C@H](N)CC[C@@]3(C)C1, C14H22N2OS:

Harmonic vibrations (cm^-1): 57, 81, 101, 129, 146, 158, 189, 205, 214, 239, 265, 269, 283, 318, 324, 335, 356, 358, 366, 375, 404, 408, 463, 486, 491, 518, 523, 566, 582, 613, 648, 674, 691, 722, 776, 813, 836, 847, 877, 897, 905, 921, 952, 963, 966, 990, 1010, 1028, 1038, 1041, 1071, 1088, 1101, 1124, 1138, 1153, 1168, 1169, 1189, 1195, 1199, 1213, 1232, 1256, 1276, 1281, 1290, 1301, 1306, 1319, 1340, 1350, 1350, 1363, 1375, 1378, 1391, 1413, 1423, 1438, 1448, 1482, 1485, 1487, 1490, 1499, 1505, 1516, 1526, 1542, 1656, 2180, 2969, 2999, 3021, 3023, 3036, 3042, 3055, 3064, 3066, 3075, 3082, 3083, 3085, 3090, 3118, 3125, 3126, 3142, 3154, 3473, 3486, 3571
Zero-point energy: 9.485 eV
Entropy at 298.15 K (vibrations below 60 cm^-1 counted as 60): 535.9 J/(mol K)
Rotational constants (GHz): 0.577, 0.359, 0.268

C#CN1CO[C@H]2CCS[C@]23C[C@@H](N)CC[C@@]3(C)C1, C14H22N2OS:

Harmonic vibrations (cm^-1): 42, 82, 110, 122, 158, 173, 196, 200, 228, 235, 266, 278, 287, 298, 312, 326, 363, 368, 395, 400, 429, 442, 466, 482, 499, 519, 537, 560, 564, 612, 668, 671, 711, 727, 786, 809, 816, 859, 869, 877, 912, 919, 934, 965, 968, 981, 997, 1014, 1027, 1042, 1050, 1080, 1092, 1107, 1127, 1133, 1168, 1176, 1189, 1198, 1210, 1212, 1226, 1251, 1254, 1291, 1302, 1311, 1326, 1331, 1334, 1361, 1376, 1378, 1385, 1398, 1404, 1417, 1426, 1435, 1446, 1472, 1484, 1488, 1492, 1500, 1504, 1508, 1513, 1521, 1650, 2185, 3010, 3018, 3020, 3024, 3034, 3042, 3047, 3062, 3063, 3071, 3075, 3078, 3088, 3090, 3110, 3120, 3127, 3131, 3155, 3473, 3492, 3584
Zero-point energy: 9.493 eV
Entropy at 298.15 K (vibrations below 60 cm^-1 counted as 60): 532.0 J/(mol K)
Rotational constants (GHz): 0.625, 0.348, 0.282

C#CN1CS[C@H]2NC[C@]2(OCC)C[C@H]1/C=N\O, C11H17N3O2S:

Harmonic vibrations (cm^-1): 41, 51, 63, 80, 99, 131, 134, 163, 169, 203, 218, 244, 256, 265, 298, 314, 348, 368, 372, 395, 410, 442, 477, 504, 533, 536, 578, 604, 674, 679, 691, 716, 725, 814, 818, 824, 886, 899, 905, 917, 940, 956, 979, 1008, 1028, 1052, 1056, 1083, 1116, 1138, 1141, 1156, 1180, 1201, 1210, 1228, 1253, 1296, 1306, 1312, 1322, 1327, 1332, 1343, 1351, 1383, 1385, 1403, 1406, 1413, 1440, 1481, 1484, 1493, 1504, 1512, 1531, 1696, 2185, 3022, 3034, 3036, 3043, 3043, 3071, 3078, 3093, 3107, 3110, 3126, 3131, 3149, 3219, 3471, 3538, 3840
Zero-point energy: 7.599 eV
Entropy at 298.15 K (vibrations below 60 cm^-1 counted as 60): 553.9 J/(mol K)
Rotational constants (GHz): 0.588, 0.393, 0.321

C#CN1CS[C@H]2NC[C@]2(OCC)C[C@@H]1/C=N\O, C11H17N3O2S:

Harmonic vibrations (cm^-1): 45, 63, 73, 78, 100, 118, 134, 160, 170, 188, 208, 244, 261, 280, 290, 326, 349, 352, 389, 401, 411, 439, 451, 490, 524, 542, 594, 630, 663, 678, 684, 697, 721, 797, 819, 829, 875, 896, 910, 922, 947, 957, 979, 1009, 1030, 1055, 1069, 1102, 1129, 1137, 1138, 1157, 1167, 1193, 1209, 1216, 1252, 1284, 1302, 1315, 1320, 1322, 1327, 1343, 1353, 1376, 1385, 1390, 1403, 1419, 1440, 1479, 1484, 1493, 1505, 1512, 1532, 1711, 2182, 3020, 3037, 3038, 3043, 3051, 3075, 3105, 3105, 3109, 3116, 3124, 3130, 3146, 3186, 3470, 3538, 3846
Zero-point energy: 7.598 eV
Entropy at 298.15 K (vibrations below 60 cm^-1 counted as 60): 554.6 J/(mol K)
Rotational constants (GHz): 0.553, 0.384, 0.307